# Electron affinities of radicals (calculated, gas phase, 298.15 K, ±0.02 eV)

radical	anion	electron affinity (eV)
[CH2]C(=O)CC=CC=COC(F)(F)F	[CH2-]C(=O)CC=CC=COC(F)(F)F	2.193
CC(=O)[CH]C=CC=COC(F)(F)F	CC(=O)[CH-]C=CC=COC(F)(F)F	2.108
COC(=O)[CH]C(=O)N(C)CC(F)(F)F	COC(=O)[CH-]C(=O)N(C)CC(F)(F)F	2.805
[CH2]C(=O)OCOC(=O)OCS(C)=O	[CH2-]C(=O)OCOC(=O)OCS(C)=O	2.666
CC(=O)OCOC(=O)O[CH]S(C)=O	CC(=O)OCOC(=O)O[CH-]S(C)=O	2.312
[CH2]S(=O)COC(=O)OCOC(C)=O	[CH2-]S(=O)COC(=O)OCOC(C)=O	2.241
[CH2]C(=O)c1ccc(C=C)cn1	C=Cc1ccc(C([CH2-])=O)nc1	2.095
O=[N+]([O-])C[N]S(=O)(=O)CCc1ccccc1	O=[N+]([O-])C[N-]S(=O)(=O)CCc1ccccc1	3.920
O=[N+]([O-])CNS(=O)(=O)[CH]Cc1ccccc1	O=[N+]([O-])CNS(=O)(=O)[CH-]Cc1ccccc1	2.649
[CH2]S(=O)(=O)CC=CC=O	[CH2-]S(=O)(=O)CC=CC=O	2.704
CS(=O)(=O)[CH]C=CC=O	CS(=O)(=O)[CH-]C=CC=O	3.047
C1CC2COC[N]C2N1	C1CC2COC[N-]C2N1	1.441
C1CC2COCNC2[N]1	C1CC2COCNC2[N-]1	1.086
COC(=O)c1ccc2ccc([O])cc2n1	COC(=O)c1ccc2ccc([O-])cc2n1	2.836
[NH]c1ccc(N)[nH]1	[NH-]c1ccc(N)[nH]1	0.696
NC1=CC=C(N)[N]1	Nc1ccc(N)[n-]1	1.069